Calculated bond lengths and angles (isolated molecules, atoms numbered as in the SMILES, hydrogens last)

NC(CCO)CCO:

bond,length (Å)
N1-C2,1.473
C2-C3,1.535
C3-C4,1.514
C4-O5,1.427
C2-C6,1.526
C6-C7,1.522
C7-O8,1.411
N1-H9,1.013
N1-H10,1.012
C2-H11,1.094
C3-H12,1.093
C3-H13,1.093
C4-H14,1.093
C4-H15,1.093
O5-H16,0.958
C6-H17,1.094
C6-H18,1.093
C7-H19,1.098
C7-H20,1.090
O8-H21,0.971

angle,value (degrees)
N1-C2-C3,114.0
N1-C2-C6,109.4
C3-C2-C6,112.6
C2-C3-C4,115.6
C3-C4-O5,109.0
C2-C6-C7,112.8
C6-C7-O8,112.9

NC(=O)[C@H]1CC[C@H](c2ccc([N+](=O)[O-])cc2)C1=O:

bond,length (Å)
N1-C2,1.355
C2=O3,1.214
C2-C4,1.525
C4-C5,1.524
C5-C6,1.530
C6-C7,1.528
C7-C8,1.503
C8:C9,1.394
C9:C10,1.390
C10:C11,1.383
C11-N12,1.468
N12=O13,1.222
N12-O14,1.222
C11:C15,1.387
C15:C16,1.386
C7-C17,1.532
C17=O18,1.208
C17-C4,1.527
C16:C8,1.399
N1-H19,1.004
N1-H20,1.007
C4-H21,1.096
C5-H22,1.086
C5-H23,1.090
C6-H24,1.088
C6-H25,1.092
C7-H26,1.099
C9-H27,1.080
C10-H28,1.078
C15-H29,1.078
C16-H30,1.080

angle,value (degrees)
N1-C2-O3,124.0
N1-C2-C4,114.7
O3-C2-C4,121.2
C2-C4-C5,114.6
C2-C4-C17,114.7
C5-C4-C17,104.8
C4-C5-C6,103.7
C5-C6-C7,103.6
C6-C7-C8,118.8
C6-C7-C17,102.9
C8-C7-C17,114.5
C7-C8-C9,121.5
C7-C8-C16,119.6
C9-C8-C16,118.9

CC[C@H](c1ccccc1)[C@H]1CO1:

bond,length (Å)
C1-C2,1.521
C2-C3,1.531
C3-C4,1.510
C4:C5,1.397
C5:C6,1.390
C6:C7,1.391
C7:C8,1.389
C8:C9,1.392
C3-C10,1.508
C10-C11,1.459
C11-O12,1.434
C9:C4,1.394
O12-C10,1.429
C1-H13,1.091
C1-H14,1.089
C1-H15,1.090
C2-H16,1.091
C2-H17,1.093
C3-H18,1.094
C5-H19,1.082
C6-H20,1.081
C7-H21,1.081
C8-H22,1.081
C9-H23,1.083
C10-H24,1.087
C11-H25,1.082
C11-H26,1.083

angle,value (degrees)
C1-C2-C3,112.8
C2-C3-C4,113.1
C2-C3-C10,110.1
C4-C3-C10,110.1
C3-C4-C5,120.9
C3-C4-C9,120.6
C5-C4-C9,118.4
C4-C5-C6,120.8
C5-C6-C7,120.2
C6-C7-C8,119.5
C7-C8-C9,120.1
C8-C9-C4,121.0
C3-C10-C11,121.7
C3-C10-O12,115.8

Cc1cnc2c(c1)C[C@H](CSc1ccccc1)CO2:

bond,length (Å)
C1-C2,1.500
C2:C3,1.389
C3:N4,1.336
N4:C5,1.321
C5:C6,1.403
C6:C7,1.385
C6-C8,1.504
C8-C9,1.523
C9-C10,1.529
C10-S11,1.813
S11-C12,1.773
C12:C13,1.396
C13:C14,1.389
C14:C15,1.392
C15:C16,1.390
C16:C17,1.392
C9-C18,1.522
C18-O19,1.427
C7:C2,1.393
C17:C12,1.394
O19-C5,1.360
C1-H20,1.089
C1-H21,1.090
C1-H22,1.090
C3-H23,1.084
C7-H24,1.085
C8-H25,1.093
C8-H26,1.090
C9-H27,1.092
C10-H28,1.088
C10-H29,1.090
C13-H30,1.081
C14-H31,1.081
C15-H32,1.081
C16-H33,1.081
C17-H34,1.082
C18-H35,1.088
C18-H36,1.094

angle,value (degrees)
C1-C2-C3,121.8
C1-C2-C7,121.8
C3-C2-C7,116.3
C2-C3-N4,124.5
C3-N4-C5,117.5
N4-C5-C6,124.0
N4-C5-O19,113.6
C6-C5-O19,122.4
C5-C6-C7,116.7
C5-C6-C8,120.8
C7-C6-C8,122.4
C6-C7-C2,121.0
C6-C8-C9,109.8
C8-C9-C10,114.1